Conformers, calculated (gas phase, atoms numbered as in the SMILES, hydrogens last, ±0.004 eV):

O=[N+]([O-])C1CCN(Cl)CC1:

| conformer | shape | relative energy (eV) |
| --- | --- | --- |
| 1 | O1-N2-C4-C5 120°; N2 on C4 equatorial; Cl8 on N7 equatorial | 0.000 |
| 2 | O1-N2-C4-C5 -120°; N2 on C4 axial; Cl8 on N7 axial | 0.074 |
| 3 | O1-N2-C4-C5 -63° | 0.272 |
| 4 | O1-N2-C4-C5 136° | 0.299 |

O=[N+]([O-])N1CCC(C2CC2)CC1:

| conformer | shape | relative energy (eV) |
| --- | --- | --- |
| 1 | O1-N2-N4-C5 -159°; C6-C7-C8-C9 84° | 0.000 |
| 2 | O1-N2-N4-C5 25°; C6-C7-C8-C9 153° | 0.047 |
| 3 | O1-N2-N4-C5 157°; C6-C7-C8-C9 -148° | 0.059 |
| 4 | O1-N2-N4-C5 -159°; C6-C7-C8-C9 -45° | 0.072 |
| 5 | O1-N2-N4-C5 25°; C6-C7-C8-C9 71° | 0.170 |

OC1CCN(Br)CC1:

| conformer | shape | relative energy (eV) |
| --- | --- | --- |
| 1 | H9-O1-C2-C3 60°; O1 on C2 axial; Br6 on N5 equatorial | 0.000 |
| 2 | H9-O1-C2-C3 -179°; O1 on C2 equatorial; Br6 on N5 equatorial | 0.006 |
| 3 | H9-O1-C2-C3 -62°; O1 on C2 equatorial; Br6 on N5 equatorial | 0.008 |
| 4 | H9-O1-C2-C3 -63°; O1 on C2 axial; Br6 on N5 equatorial | 0.040 |
| 5 | H9-O1-C2-C3 62°; O1 on C2 axial; Br6 on N5 axial | 0.041 |

OC1CCN(F)CC1:

| conformer | shape | relative energy (eV) |
| --- | --- | --- |
| 1 | H9-O1-C2-C3 61°; O1 on C2 axial; F6 on N5 equatorial | 0.000 |
| 2 | H9-O1-C2-C3 -179°; O1 on C2 equatorial; F6 on N5 equatorial | 0.015 |
| 3 | H9-O1-C2-C3 -62°; O1 on C2 equatorial; F6 on N5 equatorial | 0.018 |
| 4 | H9-O1-C2-C3 -60°; O1 on C2 axial; F6 on N5 equatorial | 0.041 |
| 5 | H9-O1-C2-C3 57°; O1 on C2 equatorial; F6 on N5 axial | 0.049 |